# Calculated conformers of C=CO[C@@H](/C=C\C)C(C)=O (isolated molecules, atoms numbered as in the SMILES, hydrogens last, ±0.1 kcal/mol)

| conformer | shape | relative energy (kcal/mol) |
| --- | --- | --- |
| 1 | C1-C2-O3-C4 2°; C2-O3-C4-C5 169°; O3-C4-C5-C6 -159°; O3-C4-C8-C9 -37° | 0.00 |
| 2 | C1-C2-O3-C4 3°; C2-O3-C4-C5 169°; O3-C4-C5-C6 26°; O3-C4-C8-C9 -34° | 1.98 |
| 3 | C1-C2-O3-C4 163°; C2-O3-C4-C5 170°; O3-C4-C5-C6 -160°; O3-C4-C8-C9 -38° | 2.19 |
| 4 | C1-C2-O3-C4 0°; C2-O3-C4-C5 169°; O3-C4-C5-C6 -138°; O3-C4-C8-C9 161° | 2.56 |
| 5 | C1-C2-O3-C4 -4°; C2-O3-C4-C5 75°; O3-C4-C5-C6 22°; O3-C4-C8-C9 -32° | 2.62 |